Computed bonds broken and formed (gas phase, 298.15 K, bond dissociation enthalpies in kJ/mol, ±2 kJ/mol):

O=Cc1ccc2ccc(S)cc2n1 + O → Oc1ccc2ccc(S)cc2n1 + C=O
Broken: C-C in O=Cc1ccc2ccc(S)cc2n1 389, O-H in O 496
Formed: C-O in Oc1ccc2ccc(S)cc2n1 482, C-H in C=O 368
ΔH = 885 - 850 = 35 kJ/mol